Computed bond dissociation enthalpies (gas phase, 298.15 K, some bonds left out, ±0.5 kcal/mol)

**CN(CC1CC1)C(=O)C[N+](=O)[O-]**

bond: radicals formed | bond dissociation enthalpy (kcal/mol)
- C-H: CN(CC1[CH]C1)C(=O)C[N+](=O)[O-] + hydrogen atom, [H] | 109.1
- C-H: CN(C[C]1CC1)C(=O)C[N+](=O)[O-] + hydrogen atom, [H] | 106.4
- C-H: CN(CC1CC1)C(=O)[CH][N+](=O)[O-] + hydrogen atom, [H] | 96.9
- C-H: CN([CH]C1CC1)C(=O)C[N+](=O)[O-] + hydrogen atom, [H] | 94.7
- C-N: C[N]CC1CC1 + O=[C]C[N+](=O)[O-] | 93.3
- C-H: [CH2]N(CC1CC1)C(=O)C[N+](=O)[O-] + hydrogen atom, [H] | 93.0
- C-C: [CH2]N(C)C(=O)C[N+](=O)[O-] + [CH]1CC1 | 92.7
- C-N: methyl radical, [CH3] + O=C(C[N+](=O)[O-])[N]CC1CC1 | 89.6
- C-N: C[N]C(=O)C[N+](=O)[O-] + [CH2]C1CC1 | 89.0
- C-C: CN([C]=O)CC1CC1 + [CH2][N+](=O)[O-] | 82.3
- C-N: [CH2]C(=O)N(C)CC1CC1 + O=[N+][O-] | 54.7

**CC(=O)c1ncccc1C(C)(C)C**

- C-H: CC(=O)c1nc[c]cc1C(C)(C)C + hydrogen atom, [H] | 113.0
- C-H: CC(=O)c1ncc[c]c1C(C)(C)C + hydrogen atom, [H] | 109.8
- C-H: CC(=O)c1n[c]ccc1C(C)(C)C + hydrogen atom, [H] | 107.9
- C-H: [CH2]C(C)(C)c1cccnc1C(C)=O + hydrogen atom, [H] | 100.4
- C-H: [CH2]C(=O)c1ncccc1C(C)(C)C + hydrogen atom, [H] | 96.0
- C-C: CC(=O)c1[c]cccn1 + tert-butyl radical, C[C](C)C | 94.0
- C-C: acetyl radical, C[C]=O + CC(C)(C)c1[c]nccc1 | 85.2
- C-C: methyl radical, [CH3] + CC(C)(C)c1cccnc1[C]=O | 84.3
- C-C: C[C](C)c1cccnc1C(C)=O + methyl radical, [CH3] | 74.1

**C=CC1COC(C#N)C1**

- C-C: C=CC1C[CH]OC1 + [C]#N | 112.5
- C-H: [CH]=CC1COC(C#N)C1 + hydrogen atom, [H] | 111.8
- C-H: C=[C]C1COC(C#N)C1 + hydrogen atom, [H] | 108.7
- C-H: C=CC1[CH]C(C#N)OC1 + hydrogen atom, [H] | 99.6
- C-C: vinyl radical, [CH]=C + N#CC1C[CH]CO1 | 98.9
- C-H: C=CC1[CH]OC(C#N)C1 + hydrogen atom, [H] | 95.0
- C-H: C=CC1CO[C](C#N)C1 + hydrogen atom, [H] | 84.9
- C-H: C=C[C]1COC(C#N)C1 + hydrogen atom, [H] | 83.6

**CP(C)CC(N)(O)[N+](=O)[O-]**

- O-H: CP(C)CC(N)([O])[N+](=O)[O-] + hydrogen atom, [H] | 108.5
- N-H: CP(C)CC([NH])(O)[N+](=O)[O-] + hydrogen atom, [H] | 105.8
- C-H: [CH2]P(C)CC(N)(O)[N+](=O)[O-] + hydrogen atom, [H] | 97.7
- C-H: CP(C)[CH]C(N)(O)[N+](=O)[O-] + hydrogen atom, [H] | 97.5
- C-O: CP(C)C[C](N)[N+](=O)[O-] + hydroxyl radical, [OH] | 83.3
- C-N: CP(C)C[C](O)[N+](=O)[O-] + amino radical, [NH2] | 77.2
- C-P: C[P]C + [CH2]C(N)(O)[N+](=O)[O-] | 75.6
- C-P: methyl radical, [CH3] + C[P]CC(N)(O)[N+](=O)[O-] | 75.5
- C-C: [CH2]P(C)C + N[C](O)[N+](=O)[O-] | 66.4
- C-N: CP(C)C[C](N)O + O=[N+][O-] | 61.1

**Cc1ccnc(C(CCO)S(=O)(=O)Nc2ncns2)c1C=NO**

- C-H: Cc1[c]cnc(C(CCO)S(=O)(=O)Nc2ncns2)c1C=NO + hydrogen atom, [H] | 114.1
- C-H: Cc1ccnc(C(CCO)S(=O)(=O)Nc2n[c]ns2)c1C=NO + hydrogen atom, [H] | 113.0
- C-C: Cc1[c]c(C(CCO)S(=O)(=O)Nc2ncns2)ncc1 + [CH]=NO | 109.6
- C-N: Cc1ccnc(C(CCO)S([NH])(=O)=O)c1C=NO + [c]1ncns1 | 109.2
- C-H: Cc1c[c]nc(C(CCO)S(=O)(=O)Nc2ncns2)c1C=NO + hydrogen atom, [H] | 108.9
- O-H: Cc1ccnc(C(CC[O])S(=O)(=O)Nc2ncns2)c1C=NO + hydrogen atom, [H] | 106.3
- C-C: methyl radical, [CH3] + O=S(=O)(Nc1ncns1)C(CCO)c1ncc[c]c1C=NO | 104.8
- C-H: Cc1ccnc(C(CCO)S(=O)(=O)Nc2ncns2)c1[C]=NO + hydrogen atom, [H] | 100.6
- N-H: Cc1ccnc(C(CCO)S(=O)(=O)[N]c2ncns2)c1C=NO + hydrogen atom, [H] | 97.4
- C-H: Cc1ccnc(C([CH]CO)S(=O)(=O)Nc2ncns2)c1C=NO + hydrogen atom, [H] | 97.2
- C-C: Cc1ccn[c]c1C=NO + O=S(=O)([CH]CCO)Nc1ncns1 | 96.9
- C-O: [CH2]CC(c1nccc(C)c1C=NO)S(=O)(=O)Nc1ncns1 + hydroxyl radical, [OH] | 95.7
- C-H: Cc1ccnc([C](CCO)S(=O)(=O)Nc2ncns2)c1C=NO + hydrogen atom, [H] | 93.3
- C-H: [CH2]c1ccnc(C(CCO)S(=O)(=O)Nc2ncns2)c1C=NO + hydrogen atom, [H] | 91.4
- C-H: Cc1ccnc(C(C[CH]O)S(=O)(=O)Nc2ncns2)c1C=NO + hydrogen atom, [H] | 90.7
- C-C: [CH2]C(c1nccc(C)c1C=NO)S(=O)(=O)Nc1ncns1 + [CH2]O | 87.5
- C-C: Cc1ccnc([CH]S(=O)(=O)Nc2ncns2)c1C=NO + [CH2]CO | 85.2
- O-H: Cc1ccnc(C(CCO)S(=O)(=O)Nc2ncns2)c1C=N[O] + hydrogen atom, [H] | 84.5
- C-S: Cc1ccnc([CH]CCO)c1C=NO + O=[S](=O)Nc1ncns1 | 66.6
- N-S: Cc1ccnc(C(CCO)[S](=O)=O)c1C=NO + [NH]c1ncns1 | 65.9
- N-O: Cc1ccnc(C(CCO)S(=O)(=O)Nc2ncns2)c1C=[N] + hydroxyl radical, [OH] | 62.4

**CN(C)CNc1cccc([N+](=O)[O-])c1**

- C-H: CN(C)CNc1cc[c]c([N+](=O)[O-])c1 + hydrogen atom, [H] | 116.3
- C-H: CN(C)CNc1[c]c([N+](=O)[O-])ccc1 + hydrogen atom, [H] | 115.4
- C-H: CN(C)CNc1[c]ccc([N+](=O)[O-])c1 + hydrogen atom, [H] | 113.6
- C-H: CN(C)CNc1c[c]cc([N+](=O)[O-])c1 + hydrogen atom, [H] | 113.0
- C-N: CN(C)C[NH] + O=[N+]([O-])c1c[c]ccc1 | 102.9
- C-H: [CH2]N(C)CNc1cccc([N+](=O)[O-])c1 + hydrogen atom, [H] | 92.8
- C-H: CN(C)[CH]Nc1cccc([N+](=O)[O-])c1 + hydrogen atom, [H] | 91.5
- N-H: CN(C)C[N]c1cccc([N+](=O)[O-])c1 + hydrogen atom, [H] | 91.0
- C-N: methyl radical, [CH3] + C[N]CNc1cccc([N+](=O)[O-])c1 | 79.7
- C-N: CN(C)CNc1c[c]ccc1 + O=[N+][O-] | 74.3
- C-N: C[N]C + [CH2]Nc1cccc([N+](=O)[O-])c1 | 74.1
- C-N: [CH2]N(C)C + [NH]c1cccc([N+](=O)[O-])c1 | 70.3

**CSC1OC1OC(C)=O**

- C-H: CSC1O[C]1OC(C)=O + hydrogen atom, [H] | 105.4
- C-H: CS[C]1OC1OC(C)=O + hydrogen atom, [H] | 98.9
- C-H: [CH2]C(=O)OC1OC1SC + hydrogen atom, [H] | 98.6
- C-H: [CH2]SC1OC1OC(C)=O + hydrogen atom, [H] | 95.5
- C-O: CSC1[CH]O1 + CC([O])=O | 95.2
- C-C: CSC1OC1O[C]=O + methyl radical, [CH3] | 94.7
- C-S: C[S] + CC(=O)OC1[CH]O1 | 78.3
- C-S: methyl radical, [CH3] + CC(=O)OC1OC1[S] | 73.8

**CCc1c[nH]c2cc(O)ccc12**

- C-H: CCc1[c][nH]c2cc(O)ccc12 + hydrogen atom, [H] | 119.1
- C-H: CCc1c[nH]c2[c]c(O)ccc12 + hydrogen atom, [H] | 114.5
- C-H: CCc1c[nH]c2cc(O)[c]cc12 + hydrogen atom, [H] | 113.5
- C-H: CCc1c[nH]c2cc(O)c[c]c12 + hydrogen atom, [H] | 112.9
- C-O: CCc1c[nH]c2c[c]ccc12 + hydroxyl radical, [OH] | 110.8
- C-C: ethyl radical, [CH2]C + Oc1ccc2[c]c[nH]c2c1 | 109.3
- C-H: [CH2]Cc1c[nH]c2cc(O)ccc12 + hydrogen atom, [H] | 101.4
- N-H: CCC1=C[N]c2cc(O)ccc21 + hydrogen atom, [H] | 88.0
- C-H: C[CH]c1c[nH]c2cc(O)ccc12 + hydrogen atom, [H] | 87.7
- O-H: CCc1c[nH]c2cc([O])ccc12 + hydrogen atom, [H] | 82.1
- C-C: methyl radical, [CH3] + [CH2]c1c[nH]c2cc(O)ccc12 | 76.5